**Isomers of C12H16N6O3Si, calculated (isolated molecules, 298.15 K, ±1.3 kJ/mol)**

isomer: ΔH relative to the lowest isomer listed (kJ/mol)
Cc1[nH]nnc1C#C[C@@H](C=O)[Si@](C)(CO)c1cnc(NN)o1: 0
Cc1[nH]nnc1C#C[C@@H](C=O)[Si@@](C)(CO)c1cnc(NN)o1: 16